Effects of one substituent (calculated, gas phase, 298.15 K, ±2 kJ/mol)

**Bond dissociation enthalpy**

substituent: molecule | product | bond dissociation enthalpy (kJ/mol)
trifluoromethyl: FC(F)(F)CNc1cccc(C(F)(F)F)c1 | [CH2]C(F)(F)F + [NH]c1cccc(C(F)(F)F)c1 | 313
methoxy: COCNc1cccc(C(F)(F)F)c1 | [CH2]OC + [NH]c1cccc(C(F)(F)F)c1 | 316
methoxycarbonyl: COC(=O)CNc1cccc(C(F)(F)F)c1 | [CH2]C(=O)OC + [NH]c1cccc(C(F)(F)F)c1 | 298
aminomethyl: NCCNc1cccc(C(F)(F)F)c1 | [CH2]CN + [NH]c1cccc(C(F)(F)F)c1 | 323
methylsulfonyl: CS(=O)(=O)CNc1cccc(C(F)(F)F)c1 | [CH2]S(C)(=O)=O + [NH]c1cccc(C(F)(F)F)c1 | 323

**Hydrogenation of the C=O bond with [H][H]**

substituent: molecule | product | reaction enthalpy (kJ/mol)
methylsulfonyl: CS(=O)(=O)CC(=O)CF | CS(=O)(=O)CC(O)CF | -86
carbamoyl: NC(=O)CC(=O)CF | NC(=O)CC(O)CF | -83
methyl: CCC(=O)CF | CCC(O)CF | -70
isopropyl: CC(C)CC(=O)CF | CC(C)CC(O)CF | -71
bromo: O=C(CF)CBr | OC(CF)CBr | -86

**Proton affinity**

substituent: molecule | product | proton affinity (kJ/mol)
chloro: CS(=O)(=O)c1cc(Cl)on1 | CS(=O)(=O)c1cc(Cl)o[nH+]1 | 809
acetoxy: CC(=O)Oc1cc(S(C)(=O)=O)no1 | CC(=O)Oc1cc(S(C)(=O)=O)[nH+]o1 | 845
carboxy: CS(=O)(=O)c1cc(C(=O)O)on1 | CS(=O)(=O)c1cc(C(=O)O)o[nH+]1 | 804
methylthio: CSc1cc(S(C)(=O)=O)no1 | CSc1cc(S(C)(=O)=O)[nH+]o1 | 850
vinyl: C=Cc1cc(S(C)(=O)=O)no1 | C=Cc1cc(S(C)(=O)=O)[nH+]o1 | 841